Heats of reaction, computed (isolated molecules, 298.15 K, machine-learned potential, ±0.03 eV)

{"reaction": "CC1CCN(CCO)CN1 + ClCl → CC1CC(Cl)N(CCO)CN1 + Cl", "type": "chlorination of a saturated carbon", "delta_h_ev": -1.388}
{"reaction": "CC1CCN(CCO)CN1 → C=CN1CCC(C)NC1 + O", "type": "loss of water", "delta_h_ev": 0.242}
{"reaction": "CC1CCN(CCO)CN1 + C → CCN1CCC(C)NC1 + CO", "type": "exchange of groups with methane", "delta_h_ev": 0.342}
{"reaction": "CC1CCN(CCO)CN1 + ClCl → CC1(Cl)CCN(CCO)CN1 + Cl", "type": "chlorination of a saturated carbon", "delta_h_ev": -1.548}
{"reaction": "CC1CCNC(B(O)OC(=O)O)CC1 + ClCl → CC1CCNC(B(O)OC(=O)O)C(Cl)C1 + Cl", "type": "chlorination of a saturated carbon", "delta_h_ev": -1.466}
{"reaction": "CC1CCNC(B(O)OC(=O)O)CC1 + CO → COC(=O)OB(O)C1CCC(C)CCN1 + O", "type": "esterification with methanol", "delta_h_ev": -0.055}
{"reaction": "CC1CCNC(B(O)OC(=O)O)CC1 + CN → CNC(=O)OB(O)C1CCC(C)CCN1 + O", "type": "condensation of the acid with methylamine", "delta_h_ev": -0.369}
{"reaction": "CC1CCNC(B(O)OC(=O)O)CC1 + ClCl → O=C(O)OB(O)C1CCC(CCl)CCN1 + Cl", "type": "chlorination of a saturated carbon", "delta_h_ev": -1.125}